Molecules relaxed and distorted, computed positions (pm). Atoms in the order of the SMILES, hydrogens last

CC(C)(C)/C=C/C=C/C=C\OC(F)(F)F

107 zJ higher:
Positions:
C1 305.5 232.2 127.3
C2 159.1 203.6 162.4
C3 142.3 210.1 314.5
C4 70.0 308.4 96.9
C5 126.6 63.8 117.3
C6 24.0 35.1 24.6
C7 9.1 -112.2 -5.9
C8 -85.4 -153.0 -92.6
C9 -105.2 -292.1 -126.7
C10 -197.0 -338.0 -211.8
O11 -282.8 -249.0 -275.2
C12 -372.7 -304.2 -358.6
F13 -445.6 -207.2 -409.9
F14 -453.7 -390.0 -296.1
F15 -314.7 -371.4 -458.2
H16 334.6 330.9 163.8
H17 371.6 158.5 173.0
H18 320.9 229.5 19.5
H19 204.7 135.6 363.8
H20 171.3 308.5 351.6
H21 38.6 191.7 342.7
H22 -35.0 291.7 121.1
H23 97.4 407.6 132.8
H24 80.9 307.5 -11.6
H25 188.4 -14.0 161.8
H26 -32.3 100.1 -16.6
H27 73.3 -186.2 41.0
H28 -150.0 -79.9 -139.9
H29 -41.3 -366.1 -80.6
H30 -210.6 -442.2 -236.3

Relaxed:
Positions:
C1 305.5 232.2 127.3
C2 159.1 203.6 162.4
C3 142.3 210.1 314.5
C4 70.0 308.4 96.9
C5 126.6 63.8 117.3
C6 31.7 26.2 30.3
C7 9.1 -112.2 -5.9
C8 -85.4 -153.0 -92.6
C9 -105.2 -292.1 -126.7
C10 -197.0 -338.0 -211.8
O11 -282.8 -249.0 -275.2
C12 -372.7 -304.2 -358.6
F13 -445.6 -207.2 -409.9
F14 -453.7 -390.0 -296.1
F15 -314.7 -371.4 -458.2
H16 334.6 330.9 163.8
H17 371.6 158.5 173.0
H18 320.9 229.5 19.5
H19 204.7 135.6 363.8
H20 171.3 308.5 351.6
H21 38.6 191.7 342.7
H22 -35.0 291.7 121.1
H23 97.4 407.6 132.8
H24 80.9 307.5 -11.6
H25 188.4 -14.0 161.8
H26 -32.3 100.1 -16.6
H27 73.3 -186.2 41.0
H28 -150.0 -79.9 -139.9
H29 -41.3 -366.1 -80.6
H30 -210.6 -442.2 -236.3

O=C1OC[C@@H](S)[C@H]1C(F)(F)F

43 zJ higher:
Positions:
O1 81.1 263.1 55.2
C2 78.2 147.2 27.9
O3 182.6 63.7 48.2
C4 150.2 -70.0 7.3
C5 34.3 -54.1 -90.7
S6 -54.0 -207.0 -125.9
C7 -37.9 70.1 -36.9
C8 -146.8 44.9 65.6
F9 -265.6 -14.8 4.2
F10 -184.7 157.6 124.8
F11 -105.0 -39.1 162.0
H12 238.2 -113.6 -38.7
H13 121.5 -128.0 94.8
H14 75.5 -26.1 -187.7
H15 -96.3 -230.7 -1.2
H16 -82.2 131.4 -114.8

Relaxed:
Positions:
O1 81.1 263.1 55.2
C2 78.2 147.2 27.9
O3 182.6 63.7 48.2
C4 150.2 -70.0 7.3
C5 34.3 -54.1 -90.7
S6 -54.0 -207.0 -125.9
C7 -37.9 70.1 -36.9
C8 -146.8 44.9 65.6
F9 -254.9 -9.3 9.8
F10 -184.7 157.6 124.8
F11 -105.0 -39.1 162.0
H12 238.2 -113.6 -38.7
H13 121.5 -128.0 94.8
H14 75.5 -26.1 -187.7
H15 -96.3 -230.7 -1.2
H16 -82.2 131.4 -114.8

COc1ccc(/C=C/[C@@H](C=O)C(F)F)cc1

329 zJ higher:
Positions:
C1 353.3 -271.4 -295.4
O2 352.0 -214.8 -166.2
C3 244.0 -151.2 -121.9
C4 135.7 -128.9 -206.9
C5 17.2 -49.0 -148.2
C6 24.0 -6.4 -17.7
C7 -87.3 74.3 33.7
C8 -91.4 125.8 156.4
C9 -230.1 199.4 197.3
C10 -291.9 271.3 84.0
O11 -393.1 229.0 24.3
C12 -330.2 98.3 260.1
F13 -422.2 180.1 330.2
F14 -272.1 34.1 367.7
C15 145.6 -24.6 51.2
C16 245.3 -97.5 -3.2
H17 333.1 -189.3 -372.4
H18 443.3 -323.6 -311.0
H19 270.7 -340.0 -297.2
H20 124.5 -168.7 -298.1
H21 -71.7 -40.6 -205.9
H22 -167.1 93.4 -32.5
H23 -30.2 108.5 233.4
H24 -199.2 273.6 267.7
H25 -236.7 356.8 49.8
H26 -367.6 30.1 198.4
H27 159.8 19.3 155.3
H28 336.6 -105.4 58.7

Relaxed:
Positions:
C1 350.1 -267.6 -296.2
O2 353.9 -213.0 -165.8
C3 243.9 -145.3 -124.3
C4 129.0 -127.0 -200.4
C5 22.8 -54.5 -146.8
C6 27.7 -0.3 -18.7
C7 -88.0 74.3 31.1
C8 -104.7 121.9 155.2
C9 -228.1 196.1 200.3
C10 -291.5 266.4 82.5
O11 -391.6 228.3 27.0
C12 -327.0 103.8 268.3
F13 -425.3 177.4 326.1
F14 -264.5 36.0 368.3
C15 144.8 -19.9 56.1
C16 251.1 -91.1 4.5
H17 335.6 -189.6 -371.0
H18 446.4 -315.0 -311.5
H19 270.9 -342.1 -305.3
H20 120.7 -167.7 -300.0
H21 -66.3 -40.4 -206.6
H22 -166.9 89.8 -41.9
H23 -29.5 105.3 231.2
H24 -199.4 271.8 273.6
H25 -236.4 354.9 46.4
H26 -372.6 32.0 200.6
H27 153.3 21.6 155.5
H28 341.5 -106.1 61.7

CC[C@@H]1C=N1

Relaxed:
Positions:
C1 56.6 -112.2 -104.4
C2 -31.4 -62.5 9.6
C3 17.5 68.3 64.8
C4 -70.9 176.5 102.5
N5 -21.3 197.3 -11.1
H6 159.9 -123.5 -71.3
H7 55.6 -41.3 -187.1
H8 22.5 -208.7 -141.4
H9 -33.5 -136.6 90.0
H10 -134.1 -50.1 -24.8
H11 119.2 68.7 102.8
H12 -140.0 224.0 170.3

498 zJ higher:
Positions:
C1 51.9 -113.8 -103.3
C2 -17.4 -53.4 9.0
C3 10.9 49.7 71.8
C4 -70.8 171.3 100.6
N5 -21.2 202.0 -4.0
H6 168.1 -122.6 -87.4
H7 53.3 -39.9 -195.6
H8 9.6 -214.7 -141.8
H9 -41.5 -133.2 81.5
H10 -134.4 -65.4 -23.9
H11 118.8 70.1 99.6
H12 -130.8 233.4 180.6

C=C[C@@H](C=O)C[C@@H](C=C)C1CCC1

58 zJ higher:
Positions:
C1 -233.1 47.0 236.3
C2 -154.6 137.5 178.2
C3 -153.7 164.9 31.3
C4 -174.9 311.1 0.3
O5 -173.6 400.3 81.5
C6 -21.2 122.9 -35.2
C7 1.3 -28.5 -35.7
C8 -99.6 -98.3 -121.5
C9 -183.9 -192.4 -79.0
C10 142.2 -60.4 -83.3
C11 261.6 -15.3 4.0
C12 331.1 -149.0 -30.3
C13 193.0 -205.7 -69.7
H14 -229.9 29.9 342.9
H15 -303.1 -11.9 178.4
H16 -86.1 196.2 238.1
H17 -234.7 109.5 -17.5
H18 -189.1 333.4 -107.2
H19 61.4 171.7 17.2
H20 -19.3 159.3 -138.5
H21 -8.7 -65.5 66.9
H22 -101.0 -69.4 -226.3
H23 -253.1 -240.7 -146.4
H24 -185.1 -223.5 24.7
H25 155.5 -25.4 -186.2
H26 232.8 -11.4 109.1
H27 312.7 77.1 -22.3
H28 385.9 -199.3 49.1
H29 396.0 -138.6 -117.1
H30 150.4 -248.9 4.7
H31 186.6 -270.6 -156.7

Relaxed:
Positions:
C1 -233.1 47.0 236.3
C2 -154.6 137.5 178.2
C3 -153.7 164.9 31.3
C4 -174.9 311.1 0.3
O5 -173.6 400.3 81.5
C6 -21.2 122.9 -35.2
C7 1.3 -28.5 -35.7
C8 -99.6 -98.3 -121.5
C9 -183.9 -192.4 -79.0
C10 142.2 -60.4 -83.3
C11 261.6 -15.3 4.0
C12 331.1 -149.0 -30.3
C13 193.0 -205.7 -69.7
H14 -229.9 29.9 342.9
H15 -303.1 -11.9 178.4
H16 -86.1 196.2 238.1
H17 -234.7 109.5 -17.5
H18 -189.1 333.4 -107.2
H19 61.4 171.7 17.2
H20 -19.3 159.3 -138.5
H21 -8.7 -65.5 66.9
H22 -101.0 -69.4 -226.3
H23 -253.1 -240.7 -146.4
H24 -185.1 -223.5 24.7
H25 155.5 -25.4 -186.2
H26 232.8 -11.4 109.1
H27 312.7 77.1 -22.3
H28 385.9 -199.3 49.1
H29 396.0 -138.6 -117.1
H30 144.6 -254.9 14.8
H31 186.6 -270.6 -156.7

COC[C@@H]1C=CCC[C@H]1OC(C)=O

Relaxed:
Positions:
C1 317.1 -49.1 80.1
O2 205.9 30.0 44.4
C3 98.3 10.2 133.8
C4 -26.8 75.8 77.5
C5 -129.0 94.2 186.7
C6 -260.1 75.3 170.6
C7 -322.2 36.0 39.8
C8 -224.0 52.8 -75.7
C9 -89.0 -3.6 -36.9
O10 -4.2 3.0 -152.8
C11 82.6 -98.3 -170.5
C12 176.9 -67.6 -282.7
O13 83.6 -199.4 -104.8
H14 292.3 -155.4 73.9
H15 351.2 -25.9 181.4
H16 396.8 -26.5 9.7
H17 81.0 -97.1 148.6
H18 123.3 54.3 231.1
H19 3.1 173.7 38.7
H20 -91.4 123.9 284.0
H21 -326.1 88.9 255.4
H22 -411.7 95.8 22.1
H23 -355.9 -67.9 45.5
H24 -212.4 158.6 -100.3
H25 -260.0 1.9 -165.0
H26 -99.0 -108.1 -7.4
H27 121.8 -34.9 -370.6
H28 236.5 -155.2 -305.3
H29 241.2 14.4 -251.2

298 zJ higher:
Positions:
C1 317.9 -53.5 85.3
O2 207.3 35.0 41.7
C3 96.2 8.3 132.9
C4 -22.4 75.1 74.6
C5 -121.7 92.9 187.5
C6 -262.0 75.0 169.7
C7 -323.0 43.1 33.3
C8 -222.7 55.2 -74.0
C9 -89.3 -6.8 -37.4
O10 -6.0 3.8 -154.6
C11 85.4 -96.3 -163.9
C12 173.8 -73.4 -276.0
O13 90.2 -199.5 -102.0
H14 286.7 -153.5 77.1
H15 355.5 -28.6 173.3
H16 402.0 -25.8 8.3
H17 77.6 -106.1 147.9
H18 117.5 55.5 235.6
H19 2.7 174.2 36.1
H20 -90.0 124.6 281.1
H21 -328.0 93.9 256.5
H22 -409.5 100.0 13.2
H23 -351.1 -74.8 41.7
H24 -216.0 156.9 -98.1
H25 -260.0 0.6 -169.9
H26 -101.8 -111.8 -12.9
H27 121.7 -36.7 -372.6
H28 239.0 -154.6 -312.8
H29 244.0 18.5 -251.1